## Calculated electron affinities of radicals (isolated molecules, 298.15 K, ±0.5 kcal/mol)

radical: anion, electron affinity (kcal/mol)
CC(=O)[CH]CCC(O)Cl: CC(=O)[CH-]CCC(O)Cl, 57.9
[CH2]C(=O)CCCC(O)Cl: [CH2-]C(=O)CCCC(O)Cl, 62.3